Effects of one substituent, calculated (isolated molecules, 298.15 K, ±0.6 kcal/mol):

Bond dissociation enthalpy:

substituent: molecule, product, bond dissociation enthalpy (kcal/mol)
- carbamoyl: COc1cc2ccc(C(N)=O)cc2o1, COc1cc2ccc(C(N)=O)[c]c2o1 + [H], 113.4
- tert-butyl: COc1cc2ccc(C(C)(C)C)cc2o1, COc1cc2ccc(C(C)(C)C)[c]c2o1 + [H], 113.7
- dimethylamino: COc1cc2ccc(N(C)C)cc2o1, COc1cc2ccc(N(C)C)[c]c2o1 + [H], 113.9
- methylthio: COc1cc2ccc(SC)cc2o1, COc1cc2ccc(SC)[c]c2o1 + [H], 114.3
- vinyl: C=Cc1ccc2cc(OC)oc2c1, C=Cc1[c]c2oc(OC)cc2cc1 + [H], 114.7
- H: COc1cc2ccccc2o1, COc1cc2ccc[c]c2o1 + [H], 115.0
- phenyl: COc1cc2ccc(-c3ccccc3)cc2o1, COc1cc2ccc(-c3ccccc3)[c]c2o1 + [H], 115.0
- hydroxymethyl: COc1cc2ccc(CO)cc2o1, COc1cc2ccc(CO)[c]c2o1 + [H], 115.1
- methoxy: COc1ccc2cc(OC)oc2c1, COc1[c]c2oc(OC)cc2cc1 + [H], 115.3
- acetamido: COc1cc2ccc(NC(C)=O)cc2o1, COc1cc2ccc(NC(C)=O)[c]c2o1 + [H], 115.6
- acetoxy: COc1cc2ccc(OC(C)=O)cc2o1, COc1cc2ccc(OC(C)=O)[c]c2o1 + [H], 115.7
- amino: COc1cc2ccc(N)cc2o1, COc1cc2ccc(N)[c]c2o1 + [H], 115.8
- hydroxy: COc1cc2ccc(O)cc2o1, COc1cc2ccc(O)[c]c2o1 + [H], 116.0
- formyl: COc1cc2ccc(C=O)cc2o1, COc1cc2ccc(C=O)[c]c2o1 + [H], 116.0
- carboxy: COc1cc2ccc(C(=O)O)cc2o1, COc1cc2ccc(C(=O)O)[c]c2o1 + [H], 116.3
- bromo: COc1cc2ccc(Br)cc2o1, COc1cc2ccc(Br)[c]c2o1 + [H], 116.3
- chloro: COc1cc2ccc(Cl)cc2o1, COc1cc2ccc(Cl)[c]c2o1 + [H], 116.8
- cyano: COc1cc2ccc(C#N)cc2o1, COc1cc2ccc(C#N)[c]c2o1 + [H], 116.9
- methylsulfonyl: COc1cc2ccc(S(C)(=O)=O)cc2o1, COc1cc2ccc(S(C)(=O)=O)[c]c2o1 + [H], 117.0
- fluoro: COc1cc2ccc(F)cc2o1, COc1cc2ccc(F)[c]c2o1 + [H], 117.7

Proton affinity:

substituent: molecule, product, proton affinity (kcal/mol)
- nitro: O=C(C[N+](=O)[O-])Nc1cccc([N+](=O)[O-])c1, O=[N+]([O-])CC(=[OH+])Nc1cccc([N+](=O)[O-])c1, 195.1
- cyano: N#Cc1cccc(NC(=O)C[N+](=O)[O-])c1, N#Cc1cccc(NC(=[OH+])C[N+](=O)[O-])c1, 195.2
- trifluoromethyl: O=C(C[N+](=O)[O-])Nc1cccc(C(F)(F)F)c1, O=[N+]([O-])CC(=[OH+])Nc1cccc(C(F)(F)F)c1, 197.5
- formyl: O=Cc1cccc(NC(=O)C[N+](=O)[O-])c1, O=Cc1cccc(NC(=[OH+])C[N+](=O)[O-])c1, 199.4
- chloro: O=C(C[N+](=O)[O-])Nc1cccc(Cl)c1, O=[N+]([O-])CC(=[OH+])Nc1cccc(Cl)c1, 199.5
- bromo: O=C(C[N+](=O)[O-])Nc1cccc(Br)c1, O=[N+]([O-])CC(=[OH+])Nc1cccc(Br)c1, 199.7
- carboxy: O=C(C[N+](=O)[O-])Nc1cccc(C(=O)O)c1, O=C(O)c1cccc(NC(=[OH+])C[N+](=O)[O-])c1, 200.5
- fluoro: O=C(C[N+](=O)[O-])Nc1cccc(F)c1, O=[N+]([O-])CC(=[OH+])Nc1cccc(F)c1, 200.9
- hydroxy: O=C(C[N+](=O)[O-])Nc1cccc(O)c1, O=[N+]([O-])CC(=[OH+])Nc1cccc(O)c1, 202.6
- vinyl: C=Cc1cccc(NC(=O)C[N+](=O)[O-])c1, C=Cc1cccc(NC(=[OH+])C[N+](=O)[O-])c1, 202.9
- methyl: Cc1cccc(NC(=O)C[N+](=O)[O-])c1, Cc1cccc(NC(=[OH+])C[N+](=O)[O-])c1, 203.9
- methoxy: COc1cccc(NC(=O)C[N+](=O)[O-])c1, COc1cccc(NC(=[OH+])C[N+](=O)[O-])c1, 204.0
- ethyl: CCc1cccc(NC(=O)C[N+](=O)[O-])c1, CCc1cccc(NC(=[OH+])C[N+](=O)[O-])c1, 204.1
- H: O=C(C[N+](=O)[O-])Nc1ccccc1, O=[N+]([O-])CC(=[OH+])Nc1ccccc1, 204.2
- isopropyl: CC(C)c1cccc(NC(=O)C[N+](=O)[O-])c1, CC(C)c1cccc(NC(=[OH+])C[N+](=O)[O-])c1, 204.3
- tert-butyl: CC(C)(C)c1cccc(NC(=O)C[N+](=O)[O-])c1, CC(C)(C)c1cccc(NC(=[OH+])C[N+](=O)[O-])c1, 204.9
- amino: Nc1cccc(NC(=O)C[N+](=O)[O-])c1, Nc1cccc(NC(=[OH+])C[N+](=O)[O-])c1, 205.0
- aminomethyl: NCc1cccc(NC(=O)C[N+](=O)[O-])c1, NCc1cccc(NC(=[OH+])C[N+](=O)[O-])c1, 206.1
- dimethylamino: CN(C)c1cccc(NC(=O)C[N+](=O)[O-])c1, CN(C)c1cccc(NC(=[OH+])C[N+](=O)[O-])c1, 207.0
- acetoxy: CC(=O)Oc1cccc(NC(=O)C[N+](=O)[O-])c1, CC(=O)Oc1cccc(NC(=[OH+])C[N+](=O)[O-])c1, 208.1